A relaxed molecule: calculated positions (Å); atoms in the order of the SMILES, hydrogens last

# CO/C=C/C=C\C=C\P(C)C

atom x y z
C1 -0.854 3.799 -2.649
O2 0.236 3.452 -3.483
C3 0.886 2.316 -3.164
C4 0.632 1.484 -2.138
C5 1.438 0.298 -1.946
C6 1.310 -0.608 -0.953
C7 0.336 -0.551 0.118
C8 0.240 -1.471 1.094
P9 -0.988 -1.336 2.415
C10 -1.694 -3.033 2.347
C11 0.115 -1.569 3.870
H12 -1.260 4.722 -3.048
H13 -0.522 3.953 -1.622
H14 -1.617 3.019 -2.669
H15 1.690 2.125 -3.861
H16 -0.173 1.692 -1.450
H17 2.220 0.134 -2.680
H18 1.991 -1.450 -0.940
H19 -0.354 0.285 0.138
H20 0.927 -2.318 1.091
H21 -2.346 -3.185 3.207
H22 -0.916 -3.799 2.354
H23 -2.293 -3.143 1.444
H24 -0.494 -1.695 4.766
H25 0.760 -2.441 3.756
H26 0.734 -0.683 4.002

C3=C4 E: O2 and C5 on opposite sides
C5=C6 Z: C4 and C7 on the same side
C7=C8 E: C6 and P9 on opposite sides